Computed effects of one substituent (isolated molecules, 298.15 K, ±2 kJ/mol)

**Bond dissociation enthalpy**

substituent: molecule; product; bond dissociation enthalpy (kJ/mol)
4-chlorophenyl: C=CC(OC(=O)Cc1ccc(Cl)cc1)C(N)=O; C=CC(O[C]=O)C(N)=O + [CH2]c1ccc(Cl)cc1; 341.9
4-aminophenyl: C=CC(OC(=O)Cc1ccc(N)cc1)C(N)=O; C=CC(O[C]=O)C(N)=O + [CH2]c1ccc(N)cc1; 345.0
mercapto: C=CC(OC(=O)CS)C(N)=O; C=CC(O[C]=O)C(N)=O + [CH2]S; 358.5
cyclopropyl: C=CC(OC(=O)CC1CC1)C(N)=O; C=CC(O[C]=O)C(N)=O + [CH2]C1CC1; 376.3
methoxycarbonyl: C=CC(OC(=O)CC(=O)OC)C(N)=O; C=CC(O[C]=O)C(N)=O + [CH2]C(=O)OC; 378.9
H: C=CC(OC(C)=O)C(N)=O; C=CC(O[C]=O)C(N)=O + [CH3]; 392.4
allyl: C=CCCC(=O)OC(C=C)C(N)=O; [CH2]CC=C + C=CC(O[C]=O)C(N)=O; 395.7
methylsulfonyl: C=CC(OC(=O)CS(C)(=O)=O)C(N)=O; C=CC(O[C]=O)C(N)=O + [CH2]S(C)(=O)=O; 402.3

**Deprotonation enthalpy**

substituent: molecule; product; deprotonation enthalpy (kJ/mol)
nitro: O=[N+]([O-])COS(=O)(=O)O; O=[N+]([O-])COS(=O)(=O)[O-]; 1265.3
cyanomethyl: N#CCCOS(=O)(=O)O; N#CCCOS(=O)(=O)[O-]; 1269.6
4-pyridyl: O=S(=O)(O)OCc1ccncc1; O=S(=O)([O-])OCc1ccncc1; 1279.5
propargyl: C#CCCOS(=O)(=O)O; C#CCCOS(=O)(=O)[O-]; 1293.3
dimethylphosphino: CP(C)COS(=O)(=O)O; CP(C)COS(=O)(=O)[O-]; 1296.2
methylthio: CSCOS(=O)(=O)O; CSCOS(=O)(=O)[O-]; 1299.5
2-furyl: O=S(=O)(O)OCc1ccco1; O=S(=O)([O-])OCc1ccco1; 1302.3
vinyl: C=CCOS(=O)(=O)O; C=CCOS(=O)(=O)[O-]; 1303.4